**Proton affinities (calculated, isolated molecules, 298.15 K, ±0.5 kcal/mol)**

C#CC1(C)NCCC1N

ion formed: atom; proton affinity (kcal/mol)
- C#CC1(C)[NH2+]CCC1N: N; 231.2
- C#CC1(C)NCCC1[NH3+]: N; 226.1

C#Cc1cccc(S(=O)(=O)NCC(=O)OC)c1

- C#Cc1cccc(S(=O)(=O)NCC(=[OH+])OC)c1: O; 207.6
- C#Cc1cccc(S(=O)(=[OH+])NCC(=O)OC)c1: O; 198.1

C#CCC(CC#N)CC=O

- C#CCC(CC#[NH+])CC=O: N; 193.5
- C#CCC(CC#N)CC=[OH+]: O; 191.8